# Reaction enthalpies from bond strengths, computed (isolated molecules, 298.15 K, bond dissociation enthalpies in kcal/mol, machine-learned potential, ±0.6 kcal/mol)

COc1ccc(CC=C=O)cc1 + ClCl -> COc1ccc(C(Cl)C=C=O)cc1 + Cl: ΔH -28.8 kcal/mol
  broken: C-H in COc1ccc(CC=C=O)cc1 79.8, Cl-Cl in ClCl 57.8
  formed: C-Cl in COc1ccc(C(Cl)C=C=O)cc1 63.4, H-Cl in Cl 103.0

CP(C)CC(=C=O)c1ccc(C(F)(F)F)cc1 + ClCl -> CP(CCl)CC(=C=O)c1ccc(C(F)(F)F)cc1 + Cl: ΔH -27.8 kcal/mol
  broken: C-H in CP(C)CC(=C=O)c1ccc(C(F)(F)F)cc1 97.6, Cl-Cl in ClCl 57.8
  formed: C-Cl in CP(CCl)CC(=C=O)c1ccc(C(F)(F)F)cc1 80.2, H-Cl in Cl 103.0

CP(C)CC=C=O + N -> CP(C)CC(N)=C=O + [H][H]: ΔH 21.6 kcal/mol
  broken: C-H in CP(C)CC=C=O 98.7, N-H in N 107.2
  formed: C-N in CP(C)CC(N)=C=O 80.2, H-H in [H][H] 104.1

CS(=O)(=O)C(=C=O)CC1CC1 + [H][H] -> CC(=C=O)S(C)(=O)=O + C1CC1: ΔH -6.3 kcal/mol
  broken: C-C in CS(=O)(=O)C(=C=O)CC1CC1 91.3, H-H in [H][H] 104.1
  formed: C-H in CC(=C=O)S(C)(=O)=O 93.0, C-H in C1CC1 108.7